# Calculated reaction enthalpies from bond strengths (gas phase, 298.15 K, bond dissociation enthalpies in kJ/mol, ±2 kJ/mol)

CC=NCC(C)(C)C + hydrogen sulfide (S) -> CC(C)(C)S + CC=NC
Broken: C-C in CC=NCC(C)(C)C 319, S-H in hydrogen sulfide (S) 380
Formed: C-S in CC(C)(C)S 305, C-H in CC=NC 373
ΔH = 699 - 678 = 21 kJ/mol